## Calculated conformers (gas phase, atoms numbered as in the SMILES, hydrogens last, from a machine-learned potential, ±0.1 kcal/mol)

### CO[C@H]1S[C@@H](C=O)C[C@H]2C[C@H]2[C@H]1C#N

conformer	shape	energy above the lowest (kcal/mol)
1	C1-O2-C3-S4 73°; S4-C5-C6-O7 131°	0.00
2	C1-O2-C3-S4 74°; S4-C5-C6-O7 -125°	0.72
3	C1-O2-C3-S4 81°; S4-C5-C6-O7 151°	0.92
4	C1-O2-C3-S4 78°; S4-C5-C6-O7 126°	1.14
5	C1-O2-C3-S4 71°; S4-C5-C6-O7 -115°	1.17

### CO[C@H]1S[C@H](NO)[C@H](F)[C@]2(CCOCc3ncon3)COC[C@H]12

conformer	shape	energy above the lowest (kcal/mol)
1	C1-O2-C3-S4 75°; S4-C5-N6-O7 147°; C5-N6-O7-H30 112°; C8-C10-C11-C12 -56°; C10-C11-C12-O13 76°	0.00
2	C1-O2-C3-S4 77°; S4-C5-N6-O7 52°; C5-N6-O7-H30 -57°; C8-C10-C11-C12 -50°; C10-C11-C12-O13 -53°	0.78
3	C1-O2-C3-S4 65°; S4-C5-N6-O7 176°; C5-N6-O7-H30 -126°; C8-C10-C11-C12 -161°; C10-C11-C12-O13 -54°; hydrogen bond N6-H···O21 1.93 Å	1.81
4	C1-O2-C3-S4 65°; S4-C5-N6-O7 176°; C5-N6-O7-H30 -125°; C8-C10-C11-C12 -65°; C10-C11-C12-O13 -166°; hydrogen bond N6-H···O21 1.95 Å	2.17
5	C1-O2-C3-S4 77°; S4-C5-N6-O7 74°; C5-N6-O7-H30 -115°; C8-C10-C11-C12 -172°; C10-C11-C12-O13 180°	3.96

### CO[C@H]1S[C@H](NO)[C@@H](F)[C@]2(CCOCc3ncon3)COC[C@@H]12

conformer	shape	energy above the lowest (kcal/mol)
1	C1-O2-C3-S4 67°; S4-C5-N6-O7 -78°; C5-N6-O7-H30 114°; C8-C10-C11-C12 -172°; C10-C11-C12-O13 169°; O2 on C3 axial; N6 on C5 equatorial; F9 on C8 equatorial; C11 on C10 axial; C20 on C10 equatorial; C22 on C23 equatorial	0.00
2	C1-O2-C3-S4 66°; S4-C5-N6-O7 79°; C5-N6-O7-H30 -120°; C8-C10-C11-C12 -54°; C10-C11-C12-O13 88°; O2 on C3 axial; N6 on C5 equatorial; F9 on C8 equatorial; C11 on C10 axial; C20 on C10 equatorial; C22 on C23 equatorial	0.41
3	C1-O2-C3-S4 67°; S4-C5-N6-O7 -77°; C5-N6-O7-H30 115°; C8-C10-C11-C12 -175°; C10-C11-C12-O13 167°; O2 on C3 axial; N6 on C5 equatorial; F9 on C8 equatorial; C11 on C10 axial; C20 on C10 equatorial; C22 on C23 equatorial	0.58
4	C1-O2-C3-S4 72°; S4-C5-N6-O7 -60°; C5-N6-O7-H30 -121°; C8-C10-C11-C12 -56°; C10-C11-C12-O13 87°; O2 on C3 axial; N6 on C5 equatorial; F9 on C8 equatorial; C11 on C10 axial; C20 on C10 equatorial; C22 on C23 equatorial	0.73
5	C1-O2-C3-S4 67°; S4-C5-N6-O7 79°; C5-N6-O7-H30 -120°; C8-C10-C11-C12 -58°; C10-C11-C12-O13 -168°; O2 on C3 axial; N6 on C5 equatorial; F9 on C8 equatorial; C11 on C10 axial; C20 on C10 equatorial; C22 on C23 equatorial	0.79

### CO[C@H]1S[C@H]1[C@H](C)CC[C@@H]1CC[C@H](C(F)F)CCS1

conformer	shape	energy above the lowest (kcal/mol)
1	C1-O2-C3-S4 79°; S4-C5-C6-C7 -66°; C5-C6-C8-C9 -67°; C6-C8-C9-C10 -66°; C8-C9-C10-C11 -57°	0.00
2	C1-O2-C3-S4 78°; S4-C5-C6-C7 -65°; C5-C6-C8-C9 -58°; C6-C8-C9-C10 -171°; C8-C9-C10-C11 -55°	1.14
3	C1-O2-C3-S4 82°; S4-C5-C6-C7 -67°; C5-C6-C8-C9 -65°; C6-C8-C9-C10 -67°; C8-C9-C10-C11 -67°	1.51
4	C1-O2-C3-S4 78°; S4-C5-C6-C7 51°; C5-C6-C8-C9 -53°; C6-C8-C9-C10 -171°; C8-C9-C10-C11 -162°	3.63
5	C1-O2-C3-S4 79°; S4-C5-C6-C7 20°; C5-C6-C8-C9 -174°; C6-C8-C9-C10 177°; C8-C9-C10-C11 -58°	4.27

### CO[C@H]1S[C@H]1[C@@H](C)CC[C@H]1CC[C@H](C(F)F)CCS1

conformer	shape	energy above the lowest (kcal/mol)
1	C1-O2-C3-S4 77°; S4-C5-C6-C7 160°; C5-C6-C8-C9 -178°; C6-C8-C9-C10 -58°; C8-C9-C10-C11 172°	0.00
2	C1-O2-C3-S4 77°; S4-C5-C6-C7 163°; C5-C6-C8-C9 165°; C6-C8-C9-C10 -68°; C8-C9-C10-C11 -47°	0.49
3	C1-O2-C3-S4 78°; S4-C5-C6-C7 28°; C5-C6-C8-C9 174°; C6-C8-C9-C10 -55°; C8-C9-C10-C11 176°	2.44
4	C1-O2-C3-S4 79°; S4-C5-C6-C7 28°; C5-C6-C8-C9 165°; C6-C8-C9-C10 179°; C8-C9-C10-C11 166°	2.74
5	C1-O2-C3-S4 77°; S4-C5-C6-C7 23°; C5-C6-C8-C9 56°; C6-C8-C9-C10 176°; C8-C9-C10-C11 167°	2.91

### CO[C@H]1S[C@H]1[C@@H](C)CC[C@@H]1CC[C@H](C(F)F)CCS1

conformer	shape	energy above the lowest (kcal/mol)
1	C1-O2-C3-S4 78°; S4-C5-C6-C7 162°; C5-C6-C8-C9 174°; C6-C8-C9-C10 -180°; C8-C9-C10-C11 54°	0.00
2	C1-O2-C3-S4 77°; S4-C5-C6-C7 157°; C5-C6-C8-C9 76°; C6-C8-C9-C10 114°; C8-C9-C10-C11 71°	0.72
3	C1-O2-C3-S4 78°; S4-C5-C6-C7 161°; C5-C6-C8-C9 177°; C6-C8-C9-C10 -167°; C8-C9-C10-C11 -63°	1.06
4	C1-O2-C3-S4 78°; S4-C5-C6-C7 -103°; C5-C6-C8-C9 161°; C6-C8-C9-C10 -179°; C8-C9-C10-C11 71°	1.14
5	C1-O2-C3-S4 78°; S4-C5-C6-C7 29°; C5-C6-C8-C9 170°; C6-C8-C9-C10 -174°; C8-C9-C10-C11 -172°	1.49